**Bond dissociation enthalpy by substituent, computed (gas phase, 298.15 K, ±3 kJ/mol)**

substituent: molecule, product, bond dissociation enthalpy (kJ/mol)
- isopropyl: CC(C)c1ccc2cccc(C#N)c2c1, CC(C)c1[c]cc2cccc(C#N)c2c1 + [H], 470
- bromo: N#Cc1cccc2ccc(Br)cc12, N#Cc1cccc2c[c]c(Br)cc12 + [H], 479
- trifluoromethyl: N#Cc1cccc2ccc(C(F)(F)F)cc12, N#Cc1cccc2c[c]c(C(F)(F)F)cc12 + [H], 479
- chloro: N#Cc1cccc2ccc(Cl)cc12, N#Cc1cccc2c[c]c(Cl)cc12 + [H], 480
- ethynyl: C#Cc1ccc2cccc(C#N)c2c1, C#Cc1[c]cc2cccc(C#N)c2c1 + [H], 478
- cyclopropyl: N#Cc1cccc2ccc(C3CC3)cc12, N#Cc1cccc2c[c]c(C3CC3)cc12 + [H], 470
- methoxycarbonyl: COC(=O)c1ccc2cccc(C#N)c2c1, COC(=O)c1[c]cc2cccc(C#N)c2c1 + [H], 480
- aminomethyl: N#Cc1cccc2ccc(CN)cc12, N#Cc1cccc2c[c]c(CN)cc12 + [H], 474

- carbamoyl: COC(=O)CNC(=O)c1cccc(C(N)=O)c1, COC(=O)CNC(=O)c1[c]c(C(N)=O)ccc1 + [H], 472
- tert-butyl: COC(=O)CNC(=O)c1cccc(C(C)(C)C)c1, COC(=O)CNC(=O)c1[c]c(C(C)(C)C)ccc1 + [H], 459
- isopropyl: COC(=O)CNC(=O)c1cccc(C(C)C)c1, COC(=O)CNC(=O)c1[c]c(C(C)C)ccc1 + [H], 468
- dimethylamino: COC(=O)CNC(=O)c1cccc(N(C)C)c1, COC(=O)CNC(=O)c1[c]c(N(C)C)ccc1 + [H], 462
- methoxycarbonyl: COC(=O)CNC(=O)c1cccc(C(=O)OC)c1, COC(=O)CNC(=O)c1[c]c(C(=O)OC)ccc1 + [H], 469
- acetoxy: COC(=O)CNC(=O)c1cccc(OC(C)=O)c1, COC(=O)CNC(=O)c1[c]c(OC(C)=O)ccc1 + [H], 467
- carboxy: COC(=O)CNC(=O)c1cccc(C(=O)O)c1, COC(=O)CNC(=O)c1[c]c(C(=O)O)ccc1 + [H], 470
- ethynyl: C#Cc1cccc(C(=O)NCC(=O)OC)c1, C#Cc1[c]c(C(=O)NCC(=O)OC)ccc1 + [H], 471

- carbamoyl: COc1ccc2ccc(C(N)=O)nc2c1, COc1ccc2[c]cc(C(N)=O)nc2c1 + [H], 471
- methylsulfonyl: COc1ccc2ccc(S(C)(=O)=O)nc2c1, COc1ccc2[c]cc(S(C)(=O)=O)nc2c1 + [H], 472
- ethyl: CCc1ccc2ccc(OC)cc2n1, CCc1c[c]c2ccc(OC)cc2n1 + [H], 469
- H: COc1ccc2cccnc2c1, COc1ccc2[c]ccnc2c1 + [H], 470
- trifluoromethyl: COc1ccc2ccc(C(F)(F)F)nc2c1, COc1ccc2[c]cc(C(F)(F)F)nc2c1 + [H], 473
- cyano: COc1ccc2ccc(C#N)nc2c1, COc1ccc2[c]cc(C#N)nc2c1 + [H], 473
- hydroxymethyl: COc1ccc2ccc(CO)nc2c1, COc1ccc2[c]cc(CO)nc2c1 + [H], 471
- fluoro: COc1ccc2ccc(F)nc2c1, COc1ccc2[c]cc(F)nc2c1 + [H], 474